Calculated bond dissociation enthalpy by substituent (isolated molecules, 298.15 K, ±2 kJ/mol)

substituent: molecule | product | bond dissociation enthalpy (kJ/mol)
- hydroxymethyl: C#CCCc1cccc(CO)c1 | C#CC[CH2] + OCc1c[c]ccc1 | 433.3
- ethynyl: C#CCCc1cccc(C#C)c1 | C#CC[CH2] + C#Cc1c[c]ccc1 | 434.8
- hydroxy: C#CCCc1cccc(O)c1 | C#CC[CH2] + Oc1c[c]ccc1 | 433.9
- vinyl: C#CCCc1cccc(C=C)c1 | C#CC[CH2] + C=Cc1c[c]ccc1 | 433.6
- fluoro: C#CCCc1cccc(F)c1 | C#CC[CH2] + Fc1c[c]ccc1 | 434.6
- methylthio: C#CCCc1cccc(SC)c1 | C#CC[CH2] + CSc1c[c]ccc1 | 432.6
- isopropyl: C#CCCc1cccc(C(C)C)c1 | C#CC[CH2] + CC(C)c1c[c]ccc1 | 433.1
- carboxy: C#CCCc1cccc(C(=O)O)c1 | C#CC[CH2] + O=C(O)c1c[c]ccc1 | 435.7
- methyl: C#CCCc1cccc(C)c1 | C#CC[CH2] + Cc1c[c]ccc1 | 433.1
- methoxycarbonyl: C#CCCc1cccc(C(=O)OC)c1 | C#CC[CH2] + COC(=O)c1c[c]ccc1 | 435.2
- dimethylamino: C#CCCc1cccc(N(C)C)c1 | C#CC[CH2] + CN(C)c1c[c]ccc1 | 432.6
- methoxy: C#CCCc1cccc(OC)c1 | C#CC[CH2] + COc1c[c]ccc1 | 433.0
- nitro: C#CCCc1cccc([N+](=O)[O-])c1 | C#CC[CH2] + O=[N+]([O-])c1c[c]ccc1 | 438.1
- mercapto: C#CCCc1cccc(S)c1 | C#CC[CH2] + Sc1c[c]ccc1 | 433.8
- bromo: C#CCCc1cccc(Br)c1 | C#CC[CH2] + Brc1c[c]ccc1 | 434.4